Conformers, calculated (gas phase, atoms numbered as in the SMILES, hydrogens last, machine-learned potential, ±0.1 kcal/mol):

CN[C@@H]1C[C@@H](C(=O)OC)N[C@H]1N:

conformer  shape                                                                       ΔE (kcal/mol)
1          C1-N2-C3-C4 -177°; C4-C5-C6-O7 102°; C5-C6-O8-C9 178°; N10-C11-N12-H26 50°  0.00
2          C1-N2-C3-C4 -75°; C4-C5-C6-O7 36°; C5-C6-O8-C9 -176°; N10-C11-N12-H26 -60°  0.27
3          C1-N2-C3-C4 -72°; C4-C5-C6-O7 -64°; C5-C6-O8-C9 180°; N10-C11-N12-H26 50°   0.89
4          C1-N2-C3-C4 -71°; C4-C5-C6-O7 99°; C5-C6-O8-C9 178°; N10-C11-N12-H26 -168°  0.93

CN[C@@H]1C[C@H](C(=O)OC)N[C@H]1N:

conformer  shape                                                                                                        ΔE (kcal/mol)
1          C1-N2-C3-C4 -173°; C4-C5-C6-O7 -128°; C5-C6-O8-C9 -180°; N10-C11-N12-H26 48°                                 0.00
2          C1-N2-C3-C4 -168°; C4-C5-C6-O7 43°; C5-C6-O8-C9 180°; N10-C11-N12-H26 58°                                    0.27
3          C1-N2-C3-C4 -66°; C4-C5-C6-O7 -37°; C5-C6-O8-C9 176°; N10-C11-N12-H26 -77°                                   2.19
4          C1-N2-C3-C4 -175°; C4-C5-C6-O7 -86°; C5-C6-O8-C9 -175°; N10-C11-N12-H26 73°; hydrogen bond N2-H···O7 2.28 Å  2.76
5          C1-N2-C3-C4 -65°; C4-C5-C6-O7 -78°; C5-C6-O8-C9 -176°; N10-C11-N12-H26 166°                                  2.81